Starfish cut from zinc oxide, Zn11O11, heated, 1.5 ps at each temperature, computed

temperature (K)  bonds left from before heating  pieces  outcome
300              100%                            1       bends but holds
700              93%                             1       bends but holds
1100             93%                             1       bends but holds
1600             76%                             2       loses a piece
2200             62%                             2       loses its order and sheds a piece

Pieces at the end of 1600 K: Zn10O11 and Zn

Relaxed (Å):
Zn -4.62 0.97 0.60
O -3.76 0.77 -0.95
Zn -2.37 -0.32 -1.25
O 0.29 -3.57 -1.18
O -1.04 -1.23 -0.11
O -1.51 -0.86 -2.92
Zn -0.96 -3.18 0.33
Zn -0.17 -1.90 -2.03
Zn 0.63 -0.47 0.23
Zn -0.46 0.36 -3.72
O 1.41 -0.75 -1.70
O 0.98 1.29 -4.15
O 2.27 -0.25 1.03
Zn 2.00 -3.24 -0.71
Zn 2.15 0.64 -2.92
Zn 3.20 -0.67 -0.69
O 3.49 -2.51 -0.04
O 3.82 0.58 -2.02
Zn 3.03 -1.83 1.79
Zn 5.28 1.55 -2.17
O 3.32 -2.67 3.36
O 6.76 2.51 -2.31